Conformers (computed, isolated molecules, atoms numbered as in the SMILES, hydrogens last, from a machine-learned potential, ±0.4 kJ/mol)

CN(C)[C@H]1CC[C@@H](C#N)C1:

| conformer | shape | relative energy (kJ/mol) |
| --- | --- | --- |
| 1 | C1-N2-C4-C5 -177° | 0.0 |
| 2 | C1-N2-C4-C5 -167° | 2.8 |
| 3 | C1-N2-C4-C5 74° | 7.1 |
| 4 | C1-N2-C4-C5 -66° | 7.2 |

C=C(C)[C@H](C#N)CCC#N:

| conformer | shape | relative energy (kJ/mol) |
| --- | --- | --- |
| 1 | C1-C2-C4-C5 -124°; C2-C4-C7-C8 -175°; C4-C7-C8-C9 62° | 0.0 |
| 2 | C1-C2-C4-C5 5°; C2-C4-C7-C8 61°; C4-C7-C8-C9 -178° | 1.1 |
| 3 | C1-C2-C4-C5 119°; C2-C4-C7-C8 -177°; C4-C7-C8-C9 61° | 1.9 |
| 4 | C1-C2-C4-C5 9°; C2-C4-C7-C8 60°; C4-C7-C8-C9 -82° | 2.7 |
| 5 | C1-C2-C4-C5 -123°; C2-C4-C7-C8 -176°; C4-C7-C8-C9 179° | 3.5 |